Proton affinities, computed (gas phase, 298.15 K, machine-learned potential, ±0.5 kcal/mol):

**COC(=O)C1CCC=C1B(O)O**

ion formed                atom  proton affinity (kcal/mol)
COC(=[OH+])C1CCC=C1B(O)O  O     212.7
C[OH+]C(=O)C1CCC=C1B(O)O  O     197.8

**C=CC1OC1C(F)F**

ion formed         atom  proton affinity (kcal/mol)
C=CC1[OH+]C1C(F)F  O     183.5

**CC(=O)N1CCC(Oc2nnn(CO)n2)(N(C)C)C1(F)C(S)CO**

ion formed                                       atom  proton affinity (kcal/mol)
CC(=O)N1CCC(Oc2nnn(CO)n2)([NH+](C)C)C1(F)C(S)CO  N     230.2
CC(=[OH+])N1CCC(Oc2nnn(CO)n2)(N(C)C)C1(F)C(S)CO  O     226.4

**CSCCCNC(C)=O**

ion formed        atom  proton affinity (kcal/mol)
CSCCCNC(C)=[OH+]  O     221.4
C[SH+]CCCNC(C)=O  S     206.3

**CC(CN)OC(F)(F)F**

ion formed            atom  proton affinity (kcal/mol)
CC(C[NH3+])OC(F)(F)F  N     214.5

**CCc1cccc(CCNC(C)=O)c1**

ion formed                 atom  proton affinity (kcal/mol)
CCc1cccc(CCNC(C)=[OH+])c1  O     219.6

**CP(C)c1cccc([Si](C)(C)C)c1**

ion formed                      atom  proton affinity (kcal/mol)
C[PH+](C)c1cccc([Si](C)(C)C)c1  P     233.1

**Cc1scc(C(=O)NC2CCCC3CCSC3C2)c1C=O**

ion formed                             atom  proton affinity (kcal/mol)
Cc1scc(C(=[OH+])NC2CCCC3CCSC3C2)c1C=O  O     233.1
Cc1scc(C(=O)NC2CCCC3CC[SH+]C3C2)c1C=O  S     219.1

**CSc1cccc2cc(NC(C)=O)[nH]c12**

ion formed                       atom  proton affinity (kcal/mol)
CSc1cccc2cc(NC(C)=[OH+])[nH]c12  O     210.6
C[SH+]c1cccc2cc(NC(C)=O)[nH]c12  S     208.1

**CSc1cccc(NCC#N)c1**

ion formed              atom  proton affinity (kcal/mol)
CSc1cccc([NH2+]CC#N)c1  N     206.7
C[SH+]c1cccc(NCC#N)c1   S     204.8
CSc1cccc(NCC#[NH+])c1   N     191.5

**CC(=O)CCC(C)C(F)(F)F**

ion formed                atom  proton affinity (kcal/mol)
CC(=[OH+])CCC(C)C(F)(F)F  O     197.1